**Calculated tautomeric equilibria (isolated molecules, 298.15 K, from a machine-learned potential, ±0.4 kcal/mol)**

tautomer A: tautomer B | ΔH (A to B) (kcal/mol) | ΔG (A to B) (kcal/mol)
O=Cc1cnc(Br)[nH]1: O=Cc1c[nH]c(Br)n1 | 1.6 | 1.5
OC=C1C=NC(Br)=N1: O=Cc1c[nH]c(Br)n1 | -12.3 | -12.6
O=CC1C=NC(Br)=N1: O=Cc1c[nH]c(Br)n1 | -21.3 | -20.7